Calculated positions (Å), relaxed positions (Å), forces (eV/Å, ±0.009) and work on the way back, half of force times distance (eV), a distorted molecule. Atoms in the order of the SMILES, hydrogens last

Cc1cc(CC(=O)O)no1

{"atoms": ["C", "C", "C", "C", "C", "C", "O", "O", "N", "O", "H", "H", "H", "H", "H", "H", "H"],
 "positions": [[-3.098, 1.022, -0.094], [-1.598, 0.833, 0.129], [-0.704, 0.059, -0.375], [0.504, 0.437, 0.244], [1.888, 0.051, 0.037], [2.066, -1.423, -0.029], [1.149, -2.331, -0.054], [3.428, -1.903, 0.158], [0.255, 1.257, 1.181], [-1.083, 1.635, 1.045], [-3.378, 2.056, -0.348], [-3.628, 0.701, 0.775], [-3.509, 0.382, -1.085], [-0.822, -0.741, -1.295], [2.396, 0.418, -1.019], [2.65, 0.384, 0.918], [3.415, -2.632, 0.062]],
 "relaxed_positions": [[-3.087, 0.966, -0.173], [-1.629, 0.842, 0.055], [-0.652, 0.092, -0.508], [0.516, 0.459, 0.215], [1.923, 0.0, 0.047], [2.073, -1.498, 0.045], [1.188, -2.304, -0.049], [3.373, -1.844, 0.136], [0.256, 1.356, 1.131], [-1.109, 1.607, 1.035], [-3.356, 2.001, -0.376], [-3.64, 0.64, 0.707], [-3.384, 0.353, -1.019], [-0.745, -0.638, -1.289], [2.333, 0.357, -0.9], [2.542, 0.422, 0.836], [3.4, -2.81, 0.109]],
 "forces": [[-0.056, -1.29, -3.352], [-4.945, 2.108, 0.161], [2.034, -4.89, -5.676], [-0.281, -0.843, -0.283], [4.467, -0.014, -0.855], [-1.272, -6.244, 1.269], [3.816, 4.275, -0.325], [-2.093, 28.996, 2.789], [0.343, 2.891, 1.495], [0.655, -0.253, 1.334], [0.405, -0.305, 0.372], [-0.463, -0.198, 0.463], [1.333, 1.454, 2.836], [0.245, 2.32, 2.802], [-1.404, -0.453, 2.596], [-2.03, -0.385, -2.124], [-0.753, -27.172, -3.504]],
 "work": [[0.168], [0.08], [0.35], [-0.007], [0.074], [0.277], [0.131], [0.882], [0.106], [-0.012], [0.008], [-0.007], [0.156], [0.137], [0.213], [0.189], [2.342]]}

Sum of the work: 5.087 eV. Energy above the relaxed shape: 4.525 eV